## Vibrations (computed, isolated molecules, harmonic)

### C[Si](C)(C)c1c(B(O)O/C=N/O)c[nH]c1NC(=O)c1cccnc1, C14H19BN4O4Si

Harmonic vibrations (cm^-1): 19, 24, 34, 44, 49, 62, 78, 89, 99, 112, 138, 142, 152, 154, 164, 176, 190, 204, 212, 222, 242, 255, 265, 281, 298, 328, 352, 363, 377, 386, 397, 426, 468, 489, 496, 566, 595, 608, 627, 645, 662, 682, 688, 702, 703, 716, 718, 726, 727, 748, 760, 762, 784, 786, 812, 840, 864, 865, 866, 914, 940, 945, 971, 989, 1015, 1026, 1030, 1042, 1061, 1077, 1129, 1151, 1173, 1217, 1224, 1240, 1269, 1274, 1276, 1283, 1288, 1306, 1320, 1363, 1370, 1388, 1431, 1452, 1455, 1455, 1466, 1467, 1469, 1473, 1484, 1492, 1500, 1527, 1566, 1616, 1629, 1640, 1693, 1710, 3009, 3028, 3028, 3090, 3095, 3104, 3105, 3135, 3138, 3160, 3174, 3180, 3204, 3217, 3267, 3583, 3644, 3649, 3854
Zero-point energy: 871.5 kJ/mol
Entropy at 298.15 K (vibrations below 60 cm^-1 counted as 60): 713.4 J/(mol K)
Rotational constants (GHz): 0.520, 0.091, 0.080

### C[Si](C)(C)c1c(B(O)O/C=N\O)c[nH]c1NC(=O)c1cccnc1, C14H19BN4O4Si

Harmonic vibrations (cm^-1): 15, 25, 28, 43, 49, 62, 74, 84, 96, 105, 126, 135, 148, 157, 162, 175, 196, 203, 210, 238, 242, 272, 282, 299, 309, 332, 347, 353, 397, 402, 424, 453, 500, 506, 520, 561, 570, 603, 626, 634, 647, 665, 685, 687, 700, 705, 715, 720, 727, 748, 760, 776, 783, 785, 808, 832, 862, 866, 870, 896, 915, 933, 959, 981, 985, 1011, 1015, 1040, 1054, 1068, 1131, 1137, 1158, 1176, 1219, 1221, 1248, 1269, 1274, 1287, 1292, 1304, 1333, 1363, 1370, 1394, 1401, 1409, 1443, 1454, 1464, 1464, 1468, 1471, 1483, 1493, 1505, 1515, 1561, 1616, 1628, 1640, 1712, 1730, 3006, 3027, 3030, 3086, 3095, 3102, 3104, 3144, 3145, 3178, 3182, 3199, 3213, 3237, 3240, 3572, 3653, 3844, 3895
Zero-point energy: 871.7 kJ/mol
Entropy at 298.15 K (vibrations below 60 cm^-1 counted as 60): 712.6 J/(mol K)
Rotational constants (GHz): 0.499, 0.102, 0.088

### C[Si](C)(C)c1c(C#N)nc([Si](C)(C)C)c2nnncc12, C13H19N5Si2

Harmonic vibrations (cm^-1): 23, 32, 52, 66, 88, 96, 133, 135, 144, 147, 152, 155, 158, 163, 166, 177, 182, 188, 200, 215, 226, 229, 236, 257, 301, 321, 337, 386, 388, 409, 424, 443, 548, 557, 626, 628, 637, 646, 687, 692, 692, 702, 710, 711, 712, 739, 754, 778, 778, 782, 790, 850, 855, 865, 868, 873, 874, 875, 875, 960, 968, 976, 1054, 1161, 1209, 1286, 1289, 1293, 1297, 1298, 1303, 1319, 1342, 1360, 1377, 1412, 1454, 1456, 1457, 1461, 1465, 1465, 1467, 1469, 1470, 1480, 1480, 1486, 1526, 1580, 1603, 2281, 3026, 3030, 3031, 3032, 3032, 3034, 3102, 3107, 3108, 3109, 3110, 3116, 3124, 3126, 3131, 3132, 3139, 3140, 3245
Zero-point energy: 784.2 kJ/mol
Entropy at 298.15 K (vibrations below 60 cm^-1 counted as 60): 676.5 J/(mol K)
Rotational constants (GHz): 0.451, 0.209, 0.157

### C[Si](C)(C)c1c(C(=O)O)ccnc1S, C9H13NO2SSi

Harmonic vibrations (cm^-1): 38, 45, 66, 91, 130, 156, 158, 164, 170, 178, 194, 218, 247, 270, 289, 307, 327, 351, 416, 434, 465, 507, 594, 632, 637, 655, 694, 700, 712, 754, 770, 779, 786, 802, 841, 864, 865, 874, 875, 926, 988, 1056, 1139, 1155, 1210, 1225, 1238, 1285, 1290, 1301, 1369, 1385, 1458, 1460, 1466, 1469, 1470, 1476, 1485, 1583, 1601, 1802, 2716, 3029, 3029, 3031, 3101, 3106, 3108, 3136, 3142, 3147, 3181, 3222, 3766
Zero-point energy: 536.0 kJ/mol
Entropy at 298.15 K (vibrations below 60 cm^-1 counted as 60): 534.6 J/(mol K)
Rotational constants (GHz): 0.660, 0.554, 0.345

### C[Si](C)(C)c1c(/C(Cl)=N/O)nnc2nn(C#CO)nc12, C10H11ClN6O2Si

Harmonic vibrations (cm^-1): 26, 38, 44, 49, 71, 90, 92, 122, 134, 147, 160, 164, 178, 186, 200, 211, 223, 237, 249, 259, 300, 315, 323, 364, 397, 406, 418, 454, 471, 476, 540, 588, 613, 635, 660, 680, 689, 695, 701, 706, 712, 723, 778, 781, 828, 863, 871, 875, 896, 978, 989, 1006, 1071, 1126, 1197, 1244, 1267, 1285, 1294, 1297, 1301, 1327, 1396, 1408, 1455, 1461, 1462, 1466, 1473, 1477, 1481, 1505, 1555, 1586, 1670, 2414, 3030, 3030, 3030, 3103, 3106, 3110, 3129, 3137, 3140, 3797, 3823
Zero-point energy: 557.9 kJ/mol
Entropy at 298.15 K (vibrations below 60 cm^-1 counted as 60): 640.8 J/(mol K)
Rotational constants (GHz): 0.537, 0.164, 0.136

### C[Si](C)(C)c1c(/C(Cl)=N\O)nnc2nn(C#CO)nc12, C10H11ClN6O2Si

Harmonic vibrations (cm^-1): 30, 31, 44, 48, 72, 86, 107, 127, 128, 153, 167, 169, 179, 190, 200, 206, 220, 234, 237, 245, 300, 323, 353, 364, 386, 407, 413, 426, 448, 484, 533, 546, 584, 627, 656, 679, 688, 689, 701, 706, 712, 760, 778, 781, 829, 866, 871, 874, 919, 964, 980, 997, 1066, 1125, 1188, 1243, 1265, 1286, 1289, 1291, 1299, 1327, 1383, 1396, 1456, 1461, 1463, 1467, 1471, 1474, 1481, 1500, 1558, 1588, 1684, 2414, 3029, 3030, 3031, 3106, 3109, 3114, 3123, 3131, 3141, 3798, 3829
Zero-point energy: 557.0 kJ/mol
Entropy at 298.15 K (vibrations below 60 cm^-1 counted as 60): 640.4 J/(mol K)
Rotational constants (GHz): 0.504, 0.173, 0.147